Geometry, calculated (isolated molecules, Å, at the energy minimum)

32
C8H16N4O3S
H 0.5814 -2.9870 -0.8581
H -1.4510 -1.4605 2.4511
H 2.7275 0.3141 2.5024
H -2.7557 -0.0045 -1.3786
C 2.0150 0.3758 1.6999
H 1.2155 -2.8208 -2.5238
H 0.7863 1.6144 -2.0621
C 0.9542 -2.2948 -1.6086
H -1.8968 1.4689 1.1702
C 0.9453 -0.4205 1.3772
H 1.2438 -1.9976 2.5736
S -0.3473 -1.1889 -2.0566
N 0.4925 -1.5860 2.0401
C -2.0113 0.4996 -0.7619
N 2.0723 1.3803 0.7558
C 0.3203 0.1207 0.2079
N 0.8797 2.1412 -1.1955
N -0.5859 -1.3608 2.9651
O 0.2195 -0.1385 -2.8713
C -0.8551 -0.4674 -0.4921
H -0.5467 -0.4006 3.2947
H -3.4408 1.6841 0.3432
H -1.2134 -1.3270 0.0802
H 2.7866 2.0760 0.6490
O -1.4347 -1.9612 -2.5865
H -3.0594 0.1406 1.0998
C 1.0642 1.2309 -0.1386
O 2.0614 2.9359 -1.3311
C -2.6373 0.9767 0.5403
H 1.7111 3.8293 -1.3270
H -1.6373 1.3519 -1.3295
H 1.7961 -1.7243 -1.2295

Structure: CC[C@H](c1c(NN)c[nH]c1NO)S(C)(=O)=O

52
C18H29N3O2
H -1.4579 4.0938 -4.9751
H 0.9601 3.8457 -4.5366
N -2.2578 1.7770 -3.7998
C -1.0543 1.4581 -3.0562
N 2.3057 -1.8536 3.2543
C 0.2041 1.4058 -1.0009
N 2.7386 -1.1396 4.3116
H -0.6192 -0.3272 0.8521
H 2.2801 -1.9658 -0.3471
C 0.3146 2.9665 -4.4981
H -0.5215 0.5952 -3.4954
H -0.6437 3.4898 -2.6620
H -2.8337 2.2259 -5.7524
H -1.2470 -3.4723 4.2629
C -1.2408 -2.6988 2.2340
O 1.4844 -0.5558 -1.5052
C 0.4822 -1.2814 4.2959
C 0.7881 0.0430 -0.7056
H 0.0913 -2.5558 -0.0705
C 0.6795 -2.0571 0.7086
H 0.8840 2.1275 -4.9106
C -0.9524 3.1917 -5.3265
C 0.9767 2.1933 -2.0838
C -1.9155 2.0165 -5.2050
C -1.6901 -3.6960 3.2943
O 2.0566 -2.3489 0.5105
H -1.4478 1.1303 -5.6611
C 0.2767 -2.6633 2.0561
C 1.6312 -0.7945 4.9604
H -0.7022 3.3424 -6.3774
H 0.1495 1.9514 -0.0584
H 1.3868 -0.5961 7.0787
H -1.9143 1.9582 -1.1623
H -1.3903 -4.7068 3.0177
H 1.0693 0.8781 6.1715
C 0.4255 -0.5594 0.6320
H -1.6508 0.2217 -1.3431
H 0.6380 -3.6963 2.0215
H -1.6059 -1.7001 2.4832
C -1.2377 1.2065 -1.5700
H -2.9182 1.0119 -3.7419
H 1.0209 -0.0437 1.3932
C -0.0935 2.6365 -3.0756
C 0.9592 -1.9593 3.1912
H 2.7324 0.3166 6.3902
H 1.6844 1.5224 -2.5724
H 2.9441 -2.1423 2.5335
H -0.5444 -1.1598 4.5943
H -1.6943 -2.9671 1.2768
H -2.7734 -3.6866 3.4056
H 1.5356 3.0253 -1.6592
C 1.7073 -0.0036 6.2222

Structure: CC[C@H](c1cc(C)n[nH]1)[C@H](O)CC(=O)[C@H]1C[C@H]2CCCN[C@@H]2C1

52
C18H29N3O2
H -3.4298 -4.4647 -0.9014
H -0.0043 0.5374 2.0065
N -0.7954 -4.0295 0.0519
H 5.1011 1.5726 3.8085
H 1.0586 0.8711 -0.1332
H -1.6354 -0.9801 -3.2916
C 0.0177 3.0836 1.4457
C -1.0825 4.7310 -0.1656
C 4.8357 1.9075 2.8094
H -1.4343 3.9878 -0.8806
H -0.6766 -5.7651 -1.0698
H -1.7847 -5.8482 0.2889
C -0.7133 0.4331 -1.3069
H 5.1439 1.1459 2.0937
O -1.8588 0.7253 -1.5721
N 2.5891 1.9042 3.7860
C 1.3064 2.6944 2.0974
H 0.9114 -0.5642 -2.2133
H 0.5780 2.1549 4.0088
C -2.1943 -3.9161 -2.5754
N 1.3489 2.2325 3.3709
H 2.9748 2.9396 0.6796
H 0.4230 2.1897 -1.1091
H -1.8794 4.8950 0.5608
H -2.9768 -5.8299 -1.9105
C 0.1579 -1.7805 -0.5536
C -0.4301 -3.1091 -1.0086
C -0.0545 -0.8401 -1.7852
H -0.9276 5.6630 -0.7065
H -1.6312 2.1667 0.4127
H -3.0507 -3.6518 -3.1980
H -2.3378 -2.2081 -1.2932
C 2.6109 2.6467 1.6491
H -0.4092 -1.4145 0.3068
H -0.2881 -2.1032 -3.5362
H 0.9718 4.0790 -0.2149
C -1.4462 -5.2095 -0.5264
C -1.5799 -2.6941 -1.9220
H 0.3091 -3.6283 -1.6332
H 5.3925 2.8169 2.5868
C 3.3668 2.1511 2.7371
C -0.6372 1.8784 0.7478
H 0.5907 5.1142 1.1341
C -2.6068 -4.8991 -1.4764
C -0.9236 -1.6285 -2.7852
H -1.4457 -3.5638 0.6771
O -0.8623 0.8267 1.6798
C 0.1377 1.3611 -0.4550
H -0.6811 3.3665 2.2401
C 0.2014 4.2947 0.5282
H -1.4509 -4.3846 -3.2297
H 1.2011 -1.8574 -0.2545

Structure: CC[C@H](c1cc(C)n[nH]1)[C@H](O)CC(=O)[C@@H]1C[C@H]2CCCN[C@@H]2C1